## Computed bond lengths and angles (isolated molecules, atoms numbered as in the SMILES, hydrogens last)

### c1cnc2cc(CNc3nnc4ccccc4n3)nnc2c1

bond: length (Å)
- C1:C2: 1.420
- C2:N3: 1.312
- N3:C4: 1.365
- C4:C5: 1.402
- C5:C6: 1.372
- C6-C7: 1.505
- C7-N8: 1.448
- N8-C9: 1.357
- C9:N10: 1.386
- N10:N11: 1.284
- N11:C12: 1.369
- C12:C13: 1.411
- C13:C14: 1.371
- C14:C15: 1.415
- C15:C16: 1.373
- C16:C17: 1.412
- C17:N18: 1.358
- C6:N19: 1.364
- N19:N20: 1.298
- N20:C21: 1.363
- C21:C22: 1.414
- C22:C1: 1.365
- C21:C4: 1.409
- N18:C9: 1.314
- C17:C12: 1.407

angle: value (degrees)
- C2-C1-C22: 119.1
- C1-C2-N3: 124.8
- C2-N3-C4: 116.5
- N3-C4-C5: 120.6
- N3-C4-C21: 123.1
- C5-C4-C21: 116.3
- C4-C5-C6: 117.5
- C5-C6-C7: 123.0
- C5-C6-N19: 123.2
- C7-C6-N19: 113.7
- C6-C7-N8: 112.1
- C7-N8-C9: 120.7
- N8-C9-N10: 113.0
- N8-C9-N18: 120.1

### c1cnc2cc(CO[C@H]3S[C@H]4OCN[C@@H]5CCC[C@]534)cnc2c1

bond: length (Å)
- C1:C2: 1.414
- C2:N3: 1.314
- N3:C4: 1.362
- C4:C5: 1.414
- C5:C6: 1.367
- C6-C7: 1.495
- C7-O8: 1.420
- O8-C9: 1.391
- C9-S10: 1.851
- S10-C11: 1.864
- C11-O12: 1.382
- O12-C13: 1.434
- C13-N14: 1.426
- N14-C15: 1.461
- C15-C16: 1.541
- C16-C17: 1.536
- C17-C18: 1.528
- C18-C19: 1.522
- C6:C20: 1.421
- C20:N21: 1.310
- N21:C22: 1.365
- C22:C23: 1.412
- C23:C1: 1.369
- C22:C4: 1.413
- C19-C9: 1.534
- C19-C11: 1.540
- C19-C15: 1.552

angle: value (degrees)
- C2-C1-C23: 119.0
- C1-C2-N3: 124.3
- C2-N3-C4: 117.0
- N3-C4-C5: 119.0
- N3-C4-C22: 123.1
- C5-C4-C22: 117.9
- C4-C5-C6: 119.1
- C5-C6-C7: 122.3
- C5-C6-C20: 118.3
- C7-C6-C20: 119.3
- C6-C7-O8: 108.1
- C7-O8-C9: 112.1
- O8-C9-S10: 117.0
- O8-C9-C19: 114.2

### c1cnc2cc(OC[C@H]3CCC[C@H]4NCC[C@@H]34)ccc2c1

bond: length (Å)
- C1:C2: 1.410
- C2:N3: 1.316
- N3:C4: 1.362
- C4:C5: 1.418
- C5:C6: 1.373
- C6-O7: 1.355
- O7-C8: 1.422
- C8-C9: 1.514
- C9-C10: 1.527
- C10-C11: 1.524
- C11-C12: 1.523
- C12-C13: 1.524
- C13-N14: 1.466
- N14-C15: 1.478
- C15-C16: 1.549
- C16-C17: 1.536
- C6:C18: 1.420
- C18:C19: 1.364
- C19:C20: 1.419
- C20:C21: 1.409
- C21:C1: 1.370
- C20:C4: 1.416
- C17-C9: 1.530
- C17-C13: 1.537

angle: value (degrees)
- C2-C1-C21: 118.5
- C1-C2-N3: 124.4
- C2-N3-C4: 117.4
- N3-C4-C5: 117.6
- N3-C4-C20: 122.5
- C5-C4-C20: 120.0
- C4-C5-C6: 119.6
- C5-C6-O7: 125.0
- C5-C6-C18: 120.7
- O7-C6-C18: 114.4
- C6-O7-C8: 117.0
- O7-C8-C9: 108.4
- C8-C9-C10: 109.8
- C8-C9-C17: 112.1